## Geometry (computed, gas phase, Å, at the energy minimum)

### O=C(O)[C@H]1CC[C@@H](O)N1B(O)O, C5H10BNO5

Rotational constants (GHz): 1.100, 0.980, 0.680

22
O=C(O)[C@H]1CC[C@@H](O)N1B(O)O C5H10BNO5
O 0.6127 -1.5695 1.4532
C 0.6896 -0.3842 1.6689
O 1.1335 0.1215 2.8262
C 0.3794 0.6875 0.6449
C 1.6249 0.8516 -0.2667
C 1.0643 0.7447 -1.6859
C -0.1632 -0.1410 -1.5233
O 0.1318 -1.5310 -1.5800
N -0.6841 0.2552 -0.2438
B -1.9666 -0.1354 0.2377
O -2.3067 0.2691 1.5005
O -2.8522 -0.8709 -0.5008
H 1.3561 -0.6297 3.3913
H 0.1189 1.6077 1.1631
H 2.3325 0.0442 -0.0819
H 2.1355 1.7915 -0.0783
H 0.7436 1.7225 -2.0446
H 1.7702 0.3210 -2.3948
H -0.8965 0.0353 -2.3101
H 0.3785 -1.8039 -0.6858
H -3.1572 -0.0837 1.7642
H -2.4451 -1.3025 -1.2540

### O=C(O)[C@H]1CC[C@H](OCC2CCCCC2)[C@H]([N+](=O)[O-])C1, C14H23NO5

Rotational constants (GHz): 0.703, 0.165, 0.153

43
O=C(O)[C@H]1CC[C@H](OCC2CCCCC2)[C@H]([N+](=O)[O-])C1 C14H23NO5
O 3.5172 -0.6293 3.9926
C 2.4397 -1.1236 4.2020
O 2.1030 -1.6572 5.3938
C 1.2934 -1.1744 3.2272
C 0.2975 -0.0544 3.6150
C -0.5529 0.3338 2.4133
C 0.2974 0.9273 1.2775
O -0.1691 0.5135 0.0141
C -1.3308 1.2033 -0.4150
C -1.6459 0.7871 -1.8373
C -0.5153 1.1512 -2.7981
C -0.8619 0.7560 -4.2298
C -1.1937 -0.7298 -4.3233
C -2.3197 -1.1002 -3.3635
C -1.9717 -0.7023 -1.9330
C 1.7410 0.4244 1.3880
N 2.4051 0.6966 0.0699
O 2.5470 1.8744 -0.2218
O 2.7420 -0.2469 -0.6223
C 1.7877 -1.0349 1.7782
H 2.8683 -1.5416 5.9713
H 0.7932 -2.1344 3.3511
H -0.3243 -0.3895 4.4428
H 0.8464 0.8215 3.9711
H -1.0473 -0.5555 2.0151
H -1.3329 1.0346 2.7079
H 0.3038 2.0211 1.3213
H -1.1459 2.2835 -0.3650
H -2.1754 0.9677 0.2441
H -2.5408 1.3507 -2.1304
H 0.3946 0.6331 -2.4852
H -0.3061 2.2217 -2.7368
H -1.7252 1.3381 -4.5681
H -0.0339 1.0013 -4.8961
H -0.3021 -1.3107 -4.0702
H -1.4666 -0.9941 -5.3461
H -3.2355 -0.5841 -3.6687
H -2.5271 -2.1701 -3.4160
H -1.1008 -1.2714 -1.5978
H -2.7955 -0.9465 -1.2572
H 2.2977 1.0335 2.0974
H 2.7983 -1.4221 1.6828
H 1.1468 -1.6014 1.1050

### O=C(O)[C@H]1CC[C@H](OCC2CCCCC2)[C@@H]([N+](=O)[O-])C1, C14H23NO5

Rotational constants (GHz): 0.708, 0.160, 0.148

43
O=C(O)[C@H]1CC[C@H](OCC2CCCCC2)[C@@H]([N+](=O)[O-])C1 C14H23NO5
O -0.1722 4.0103 4.0282
C 0.5032 3.0263 4.1731
O 1.6204 3.0128 4.9297
C 0.2489 1.6817 3.5395
C -1.1573 1.5930 2.9624
C -1.3737 0.2390 2.2968
C -0.3445 -0.0148 1.2034
O -0.4690 -1.3105 0.6582
C -1.3289 -1.3774 -0.4753
C -0.6326 -0.9855 -1.7665
C -1.6290 -0.9747 -2.9234
C -0.9510 -0.5757 -4.2308
C 0.2370 -1.4820 -4.5380
C 1.2255 -1.5082 -3.3769
C 0.5360 -1.9152 -2.0800
C 1.0486 0.0859 1.7921
N 2.0588 -0.1081 0.6983
O 2.9082 -0.9679 0.8578
O 1.9726 0.6247 -0.2771
C 1.3019 1.4329 2.4521
H 1.7276 3.9076 5.2763
H 0.3797 0.9283 4.3216
H -1.2925 2.3994 2.2392
H -1.8930 1.7541 3.7493
H -2.3730 0.1808 1.8647
H -1.2942 -0.5665 3.0313
H -0.4358 0.7442 0.4192
H -1.6616 -2.4148 -0.5326
H -2.2137 -0.7516 -0.3114
H -0.2350 0.0300 -1.6529
H -2.4550 -0.2939 -2.7021
H -2.0616 -1.9761 -3.0298
H -1.6701 -0.6011 -5.0510
H -0.6010 0.4574 -4.1468
H 0.7327 -1.1539 -5.4529
H -0.1273 -2.4977 -4.7211
H 1.6636 -0.5144 -3.2465
H 2.0487 -2.1898 -3.5946
H 1.2466 -1.9201 -1.2537
H 0.1511 -2.9373 -2.1767
H 1.2221 -0.7412 2.4775
H 2.3046 1.4560 2.8773
H 1.2346 2.2141 1.6921

### O=C(O)[C@H]1CC[C@@H](OCC2CCCCC2)[C@@H]([N+](=O)[O-])C1, C14H23NO5

Rotational constants (GHz): 0.869, 0.150, 0.141

43
O=C(O)[C@H]1CC[C@@H](OCC2CCCCC2)[C@@H]([N+](=O)[O-])C1 C14H23NO5
O 2.7686 -4.4493 0.5109
C 2.9464 -3.6695 1.4070
O 2.8547 -4.0192 2.7069
C 3.4107 -2.2377 1.2442
C 3.3619 -1.7980 -0.2149
C 1.9403 -1.4862 -0.6650
C 1.3383 -0.3815 0.1805
O 0.0361 -0.1341 -0.2834
C -0.5317 1.0871 0.1690
C -1.8393 1.3142 -0.5578
C -1.6319 1.4692 -2.0618
C -2.9498 1.7331 -2.7819
C -3.6588 2.9536 -2.2050
C -3.8716 2.8000 -0.7029
C -2.5524 2.5362 0.0160
C 1.3603 -0.7044 1.6846
N 0.2514 -1.6687 1.9829
O -0.7373 -1.2264 2.5466
O 0.3971 -2.8295 1.6313
C 2.7135 -1.2257 2.1621
H 2.5704 -4.9415 2.7165
H 4.4555 -2.2724 1.5685
H 3.7889 -2.5764 -0.8432
H 3.9845 -0.9058 -0.3253
H 1.9322 -1.1530 -1.7022
H 1.3177 -2.3774 -0.5988
H 1.9528 0.5254 0.0717
H -0.7106 1.0491 1.2479
H 0.1643 1.9118 -0.0405
H -2.4664 0.4332 -0.3818
H -1.1463 0.5781 -2.4591
H -0.9513 2.3116 -2.2342
H -3.5976 0.8579 -2.6733
H -2.7744 1.8649 -3.8505
H -4.6138 3.1120 -2.7080
H -3.0497 3.8439 -2.3910
H -4.3502 3.6903 -0.2926
H -4.5501 1.9616 -0.5202
H -2.7250 2.3993 1.0858
H -1.9025 3.4121 -0.0936
H 1.0871 0.1761 2.2592
H 2.6207 -1.6183 3.1732
H 3.3573 -0.3455 2.2224

### O=C(O)[C@H]1CC[C@H](OCc2cccc3cccnc23)[C@H]1F, C16H16FNO3

Rotational constants (GHz): 0.623, 0.189, 0.161

37
O=C(O)[C@H]1CC[C@H](OCc2cccc3cccnc23)[C@H]1F C16H16FNO3
O 1.6006 0.1297 -5.0461
C 1.4253 -0.5787 -4.0920
O 0.8726 -1.8077 -4.1916
C 1.7695 -0.2594 -2.6618
C 2.4757 1.0927 -2.4509
C 1.6581 1.8176 -1.3662
C 0.8962 0.7141 -0.6503
O 1.8098 0.0722 0.2244
C 1.2432 -0.9317 1.0651
C 0.2196 -0.3840 2.0241
C 0.6236 0.2693 3.1646
C -0.3061 0.8164 4.0736
C -1.6503 0.7056 3.8319
C -2.1101 0.0438 2.6698
C -3.4850 -0.0861 2.3648
C -3.8583 -0.7249 1.2151
C -2.8493 -1.2399 0.3703
N -1.5631 -1.1482 0.6168
C -1.1743 -0.5081 1.7576
C 0.5090 -0.2156 -1.7944
F -0.5173 0.4087 -2.5058
H 0.6515 -1.9275 -5.1235
H 2.3806 -1.0821 -2.2890
H 3.4979 0.9260 -2.1199
H 2.5101 1.6535 -3.3812
H 2.2729 2.3804 -0.6678
H 0.9395 2.4968 -1.8223
H 0.0144 1.0684 -0.1131
H 2.0894 -1.3263 1.6238
H 0.8036 -1.7353 0.4753
H 1.6827 0.3671 3.3650
H 0.0482 1.3214 4.9609
H -2.3753 1.1216 4.5193
H -4.2203 0.3255 3.0438
H -4.8971 -0.8412 0.9440
H -3.1252 -1.7459 -0.5471
H 0.1378 -1.1882 -1.4872

### O=C(O)[C@H]1CC[C@H](OCc2cccc3cccnc23)[C@@H]1F, C16H16FNO3

Rotational constants (GHz): 0.490, 0.234, 0.183

37
O=C(O)[C@H]1CC[C@H](OCc2cccc3cccnc23)[C@@H]1F C16H16FNO3
O 2.8079 -1.3335 0.9056
C 2.4833 -1.3466 2.0653
O 3.3855 -1.2842 3.0671
C 1.0830 -1.3912 2.6039
C 0.6984 -0.0420 3.2771
C -0.7530 0.1805 2.8598
C -0.7631 -0.3480 1.4370
O -2.0747 -0.4673 0.9585
C -2.1707 -0.8519 -0.4096
C -1.7899 0.2614 -1.3515
C -2.7041 1.2432 -1.6556
C -2.3841 2.3143 -2.5154
C -1.1356 2.3974 -3.0747
C -0.1625 1.4127 -2.7865
C 1.1467 1.4588 -3.3198
C 2.0437 0.4850 -2.9785
C 1.6273 -0.5437 -2.1029
N 0.4190 -0.6321 -1.5974
C -0.4864 0.3359 -1.9213
C 0.0196 -1.6599 1.5362
F -0.8283 -2.6592 2.0091
H 4.2529 -1.2250 2.6476
H 1.0327 -2.1981 3.3344
H 0.8456 -0.0708 4.3528
H 1.3238 0.7597 2.8809
H -1.0621 1.2214 2.9202
H -1.4335 -0.4225 3.4619
H -0.1685 0.3214 0.8003
H -3.2198 -1.1008 -0.5536
H -1.5669 -1.7375 -0.6041
H -3.6935 1.1892 -1.2196
H -3.1294 3.0658 -2.7335
H -0.8769 3.2132 -3.7370
H 1.4202 2.2677 -3.9848
H 3.0547 0.4891 -3.3586
H 2.3274 -1.3124 -1.8005
H 0.4310 -1.9903 0.5873